**Proton affinities, calculated (gas phase, 298.15 K, ±2 kJ/mol)**

COc1cccc(Cc2ccc(C#N)cc2)c1:

{"ion_formed": "COc1cccc(Cc2ccc(C#[NH+])cc2)c1", "atom": "N", "proton_affinity_kj_per_mol": 832}
{"ion_formed": "C[OH+]c1cccc(Cc2ccc(C#N)cc2)c1", "atom": "O", "proton_affinity_kj_per_mol": 782}

CP(C)c1cccc(CC(N)=O)c1:

{"ion_formed": "C[PH+](C)c1cccc(CC(N)=O)c1", "atom": "P", "proton_affinity_kj_per_mol": 982}
{"ion_formed": "CP(C)c1cccc(CC(N)=[OH+])c1", "atom": "O", "proton_affinity_kj_per_mol": 891}

CP(C)c1cccc(CS(C)=O)c1:

{"ion_formed": "C[PH+](C)c1cccc(CS(C)=O)c1", "atom": "P", "proton_affinity_kj_per_mol": 980}
{"ion_formed": "CP(C)c1cccc(CS(C)=[OH+])c1", "atom": "O", "proton_affinity_kj_per_mol": 905}

CP(C)c1cccc(Cc2ccco2)c1:

{"ion_formed": "C[PH+](C)c1cccc(Cc2ccco2)c1", "atom": "P", "proton_affinity_kj_per_mol": 975}

CS(=O)(=O)Cc1cccc(C2CO2)c1:

{"ion_formed": "CS(=O)(=O)Cc1cccc(C2C[OH+]2)c1", "atom": "O", "proton_affinity_kj_per_mol": 837}
{"ion_formed": "CS(=O)(=[OH+])Cc1cccc(C2CO2)c1", "atom": "O", "proton_affinity_kj_per_mol": 834}

CS(=O)(=O)Cc1cccc(OO)c1:

{"ion_formed": "CS(=O)(=[OH+])Cc1cccc(OO)c1", "atom": "O", "proton_affinity_kj_per_mol": 832}
{"ion_formed": "CS(=O)(=O)Cc1cccc([OH+]O)c1", "atom": "O", "proton_affinity_kj_per_mol": 737}

CS(=O)(=O)Cc1cccc(OS(=O)(=O)O)c1:

{"ion_formed": "CS(=O)(=[OH+])Cc1cccc(OS(=O)(=O)O)c1", "atom": "O", "proton_affinity_kj_per_mol": 826}